## Conformers, computed (gas phase, atoms numbered as in the SMILES, hydrogens last, machine-learned potential, ±0.4 kJ/mol)

### CC(C)(C)/C=C(\CO)C1CC1

conformer: shape | relative energy (kJ/mol)
1: C1-C2-C5-C6 56°; C5-C6-C7-O8 -106°; C6-C7-O8-H24 55°; C5-C6-C9-C10 -95° | 0.00
2: C1-C2-C5-C6 175°; C5-C6-C7-O8 -112°; C6-C7-O8-H24 -49°; C5-C6-C9-C10 22° | 0.97
3: C1-C2-C5-C6 178°; C5-C6-C7-O8 -118°; C6-C7-O8-H24 -168°; C5-C6-C9-C10 -100° | 4.80
4: C1-C2-C5-C6 -141°; C5-C6-C7-O8 -73°; C6-C7-O8-H24 -56°; C5-C6-C9-C10 97° | 5.11

### CC(=O)N[C@H]1C(=O)OC[C@H]1c1ccc(Cl)cc1

1: C1-C2-N4-C5 -176°; C2-N4-C5-C6 175°; C9-C10-C11-C12 31° | 0.00
2: C1-C2-N4-C5 -175°; C2-N4-C5-C6 174°; C9-C10-C11-C12 -152° | 0.72
3: C1-C2-N4-C5 174°; C2-N4-C5-C6 -45°; C9-C10-C11-C12 44° | 15.73
4: C1-C2-N4-C5 -179°; C2-N4-C5-C6 132°; C9-C10-C11-C12 -18° | 24.82
5: C1-C2-N4-C5 -173°; C2-N4-C5-C6 130°; C9-C10-C11-C12 164° | 25.11

### CC(=O)N[C@H]1C(=O)OC[C@@H]1c1ccc(Cl)cc1

1: C1-C2-N4-C5 -170°; C2-N4-C5-C6 126°; C9-C10-C11-C12 73° | 0.00
2: C1-C2-N4-C5 -168°; C2-N4-C5-C6 124°; C9-C10-C11-C12 -109° | 0.02
3: C1-C2-N4-C5 -173°; C2-N4-C5-C6 148°; C9-C10-C11-C12 120° | 0.96
4: C1-C2-N4-C5 172°; C2-N4-C5-C6 -52°; C9-C10-C11-C12 -55° | 4.38
5: C1-C2-N4-C5 -169°; C2-N4-C5-C6 173°; C9-C10-C11-C12 -29° | 6.11

### CSCCP(=O)(O)O

1: C1-S2-C3-C4 64°; S2-C3-C4-P5 61°; C3-C4-P5-O6 169°; C4-P5-O7-H16 150°; C4-P5-O8-H17 45° | 0.00
2: C1-S2-C3-C4 149°; S2-C3-C4-P5 -69°; C3-C4-P5-O6 -49°; C4-P5-O7-H16 -55°; C4-P5-O8-H17 124° | 2.10
3: C1-S2-C3-C4 -158°; S2-C3-C4-P5 71°; C3-C4-P5-O6 168°; C4-P5-O7-H16 41°; C4-P5-O8-H17 142° | 5.71
4: C1-S2-C3-C4 71°; S2-C3-C4-P5 -177°; C3-C4-P5-O6 59°; C4-P5-O7-H16 148°; C4-P5-O8-H17 -135° | 6.79
5: C1-S2-C3-C4 -70°; S2-C3-C4-P5 -175°; C3-C4-P5-O6 56°; C4-P5-O7-H16 151°; C4-P5-O8-H17 -130° | 6.93

### C=C[C@H]1CCC[C@]2(C(C)(C)C)OC[C@H](O[C@]3(NN)C[C@H]3CN)[C@@H]2C1

1: C1-C2-C3-C4 121°; C6-C7-C8-C9 -179°; C13-C14-O15-C16 138°; C14-O15-C16-N17 -94°; O15-C16-N17-N18 61° | 0.00
2: C1-C2-C3-C4 120°; C6-C7-C8-C9 -179°; C13-C14-O15-C16 132°; C14-O15-C16-N17 -70°; O15-C16-N17-N18 -76° | 3.95
3: C1-C2-C3-C4 115°; C6-C7-C8-C9 -172°; C13-C14-O15-C16 130°; C14-O15-C16-N17 67°; O15-C16-N17-N18 54° | 7.22
4: C1-C2-C3-C4 -6°; C6-C7-C8-C9 60°; C13-C14-O15-C16 144°; C14-O15-C16-N17 70°; O15-C16-N17-N18 -94° | 18.45
5: C1-C2-C3-C4 -9°; C6-C7-C8-C9 68°; C13-C14-O15-C16 136°; C14-O15-C16-N17 66°; O15-C16-N17-N18 60° | 18.76

### C=C[C@H]1CCC[C@]2(C(C)(C)C)OC[C@@H](O[C@@]3(NN)C[C@@H]3CN)[C@H]2C1

1: C1-C2-C3-C4 -1°; C6-C7-C8-C9 164°; C13-C14-O15-C16 -118°; C14-O15-C16-N17 95°; O15-C16-N17-N18 -60° | 0.00
2: C1-C2-C3-C4 -134°; C6-C7-C8-C9 41°; C13-C14-O15-C16 -95°; C14-O15-C16-N17 75°; O15-C16-N17-N18 66° | 4.56
3: C1-C2-C3-C4 -134°; C6-C7-C8-C9 40°; C13-C14-O15-C16 -106°; C14-O15-C16-N17 -67°; O15-C16-N17-N18 -68°; hydrogen bond N18-H···N22 2.23 Å | 6.81
4: C1-C2-C3-C4 -131°; C6-C7-C8-C9 -77°; C13-C14-O15-C16 -78°; C14-O15-C16-N17 -58°; O15-C16-N17-N18 90° | 15.49
5: C1-C2-C3-C4 -1°; C6-C7-C8-C9 164°; C13-C14-O15-C16 -128°; C14-O15-C16-N17 -172°; O15-C16-N17-N18 -54° | 17.90